# Conformers, computed (isolated molecules, atoms numbered as in the SMILES, hydrogens last, ±0.4 kJ/mol)

## COc1ccc(C)c(CO[C@]23CCCC[C@H]2C[C@@H]([N+](=O)[O-])OC3)c1

conformer: shape, ΔE (kJ/mol)
1: C1-O2-C3-C4 178°; C6-C8-C9-O10 -61°; C8-C9-O10-C11 -70°; C9-O10-C11-C12 -45°; C17-C18-N19-O20 -84°; O10 on C11 axial; C23 on C11 equatorial; C17 on C16 axial; O10 on C11 equatorial; C12 on C11 axial; C15 on C16 equatorial; N19 on C18 equatorial, 0.0
2: C1-O2-C3-C4 179°; C6-C8-C9-O10 -75°; C8-C9-O10-C11 -170°; C9-O10-C11-C12 -52°; C17-C18-N19-O20 86°; O10 on C11 axial; C23 on C11 equatorial; C17 on C16 axial; O10 on C11 equatorial; C12 on C11 axial; C15 on C16 equatorial; N19 on C18 equatorial, 1.3
3: C1-O2-C3-C4 0°; C6-C8-C9-O10 -143°; C8-C9-O10-C11 107°; C9-O10-C11-C12 -55°; C17-C18-N19-O20 91°; O10 on C11 axial; C23 on C11 equatorial; C17 on C16 axial; O10 on C11 equatorial; C12 on C11 axial; C15 on C16 equatorial; N19 on C18 equatorial, 5.3
4: C1-O2-C3-C4 1°; C6-C8-C9-O10 72°; C8-C9-O10-C11 174°; C9-O10-C11-C12 -59°; C17-C18-N19-O20 98°, 10.6

## COc1ccc(C)c(CO[C@]23CCCC[C@@H]2C[C@@H]([N+](=O)[O-])OC3)c1

1: C1-O2-C3-C4 0°; C6-C8-C9-O10 69°; C8-C9-O10-C11 169°; C9-O10-C11-C12 -73°; C17-C18-N19-O20 -64°; O10 on C11 axial; C23 on C11 equatorial; C17 on C16 equatorial; O10 on C11 axial; C12 on C11 equatorial; C15 on C16 equatorial; N19 on C18 axial, 0.0
2: C1-O2-C3-C4 -180°; C6-C8-C9-O10 -178°; C8-C9-O10-C11 179°; C9-O10-C11-C12 -62°; C17-C18-N19-O20 117°; O10 on C11 axial; C23 on C11 equatorial; C17 on C16 equatorial; O10 on C11 axial; C12 on C11 equatorial; C15 on C16 equatorial; N19 on C18 axial, 1.3
3: C1-O2-C3-C4 0°; C6-C8-C9-O10 -75°; C8-C9-O10-C11 -168°; C9-O10-C11-C12 -59°; C17-C18-N19-O20 -65°; O10 on C11 axial; C23 on C11 equatorial; C17 on C16 equatorial; O10 on C11 axial; C12 on C11 equatorial; C15 on C16 equatorial; N19 on C18 axial, 1.3
4: C1-O2-C3-C4 179°; C6-C8-C9-O10 -83°; C8-C9-O10-C11 -166°; C9-O10-C11-C12 -59°; C17-C18-N19-O20 115°; O10 on C11 axial; C23 on C11 equatorial; C17 on C16 equatorial; O10 on C11 axial; C12 on C11 equatorial; C15 on C16 equatorial; N19 on C18 axial, 1.7
5: C1-O2-C3-C4 0°; C6-C8-C9-O10 154°; C8-C9-O10-C11 -99°; C9-O10-C11-C12 -68°; C17-C18-N19-O20 -66°; O10 on C11 axial; C23 on C11 equatorial; C17 on C16 equatorial; O10 on C11 axial; C12 on C11 equatorial; C15 on C16 equatorial; N19 on C18 axial, 5.9

## COc1ccc(C)cc1C(F)(F)F

1: C1-O2-C3-C4 1°; C8-C9-C10-F11 -121°, 0.0
2: C1-O2-C3-C4 64°; C8-C9-C10-F11 -122°, 9.3

## COc1ccc(C)cc1C(F)(F)OCc1cc2ccccc2nn1

1: C1-O2-C3-C4 -3°; C8-C9-C10-F11 -30°; C9-C10-O13-C14 62°; C10-O13-C14-C15 -84°; O13-C14-C15-C16 -28°, 0.0
2: C1-O2-C3-C4 6°; C8-C9-C10-F11 -125°; C9-C10-O13-C14 179°; C10-O13-C14-C15 -117°; O13-C14-C15-C16 10°, 1.9
3: C1-O2-C3-C4 -5°; C8-C9-C10-F11 6°; C9-C10-O13-C14 -177°; C10-O13-C14-C15 136°; O13-C14-C15-C16 -11°, 2.1
4: C1-O2-C3-C4 -3°; C8-C9-C10-F11 4°; C9-C10-O13-C14 -177°; C10-O13-C14-C15 166°; O13-C14-C15-C16 -8°, 3.9
5: C1-O2-C3-C4 -1°; C8-C9-C10-F11 122°; C9-C10-O13-C14 179°; C10-O13-C14-C15 -180°; O13-C14-C15-C16 -5°, 7.3

## COc1ccc(/C=C/[C@H]2S[C@H](C(N)=O)N[C@H]2Cl)cc1

1: C1-O2-C3-C4 0°; C5-C6-C7-C8 5°; C7-C8-C9-S10 117°; S10-C11-C12-N13 -98°; C11-C12-N13-H29 6°, 0.0
2: C1-O2-C3-C4 -179°; C5-C6-C7-C8 -1°; C7-C8-C9-S10 120°; S10-C11-C12-N13 82°; C11-C12-N13-H29 -7°; hydrogen bond N15-H···O14 2.12 Å, 3.6
3: C1-O2-C3-C4 -179°; C5-C6-C7-C8 178°; C7-C8-C9-S10 120°; S10-C11-C12-N13 81°; C11-C12-N13-H29 -169°; hydrogen bond N15-H···O14 2.11 Å, 4.3
4: C1-O2-C3-C4 0°; C5-C6-C7-C8 -167°; C7-C8-C9-S10 -7°; S10-C11-C12-N13 -124°; C11-C12-N13-H29 -10°, 6.9
5: C1-O2-C3-C4 1°; C5-C6-C7-C8 -169°; C7-C8-C9-S10 2°; S10-C11-C12-N13 -8°; C11-C12-N13-H29 -7°, 9.1

## COc1ccc(/C=C/[C@H]2S[C@H](C(N)=O)N[C@@H]2Cl)cc1

1: C1-O2-C3-C4 -180°; C5-C6-C7-C8 1°; C7-C8-C9-S10 118°; S10-C11-C12-N13 17°; C11-C12-N13-H29 -175°, 0.0
2: C1-O2-C3-C4 0°; C5-C6-C7-C8 15°; C7-C8-C9-S10 120°; S10-C11-C12-N13 18°; C11-C12-N13-H29 -175°, 0.8
3: C1-O2-C3-C4 180°; C5-C6-C7-C8 -1°; C7-C8-C9-S10 121°; S10-C11-C12-N13 -91°; C11-C12-N13-H29 171°, 10.4
4: C1-O2-C3-C4 180°; C5-C6-C7-C8 -163°; C7-C8-C9-S10 123°; S10-C11-C12-N13 81°; C11-C12-N13-H29 -169°; hydrogen bond N15-H···O14 2.13 Å, 12.8